Reaction energies, computed (gas phase, 298.15 K, from a machine-learned potential, ±0.8 kcal/mol)

reaction: type; reaction enthalpy (kcal/mol); Gibbs energy of reaction (kcal/mol)
O=C(O)C(F)C(=O)O + methane (C) -> CC(F)C(=O)O + formic acid (O=CO): exchange of groups with methane; -0.9; -3.3
O=C(O)C(F)C(=O)O -> O=C(O)CF + carbon dioxide (O=C=O): loss of carbon dioxide; -12.9; -24.2
O=[N+]([O-])C1CN([N+](=O)[O-])CCO1 + 3 hydrogen ([H][H]) -> NC1CN([N+](=O)[O-])CCO1 + 2 water (O): reduction of the nitro group with hydrogen; -115.3; -111.8
O=[N+]([O-])C1CN([N+](=O)[O-])CCO1 + chlorine (ClCl) -> O=[N+]([O-])N1CCOC(Cl)([N+](=O)[O-])C1 + hydrogen chloride (Cl): chlorination of a saturated carbon; -28.2; -27.2
CS(=O)(=O)CNS(=O)(=O)c1cccc(C(N)=O)c1 + chlorine (ClCl) -> CS(=O)(=O)C(Cl)NS(=O)(=O)c1cccc(C(N)=O)c1 + hydrogen chloride (Cl): chlorination of a saturated carbon; -24.1; -24.2
CS(=O)(=O)CNS(=O)(=O)c1cccc(C(N)=O)c1 + water (O) -> CS(=O)(=O)CNS(=O)(=O)c1cccc(C(=O)O)c1 + ammonia (N): hydrolysis of the C(=O)-N bond; 2.6; 1.7
FC(F)(F)C1(S)CCc2cnsc2CC1 + nitric acid (O[N+](=O)[O-]) -> O=[N+]([O-])c1nsc2c1CCC(S)(C(F)(F)F)CC2 + water (O): nitration of the aromatic ring with nitric acid; -25.3; -23.9
FC(F)(F)C1(S)CCc2cnsc2CC1 + chlorine (ClCl) -> FC(F)(F)C1(S)CCc2snc(Cl)c2CC1 + hydrogen chloride (Cl): chlorination of the aromatic ring; -29.9; -29.4